# Proton affinities, calculated (isolated molecules, 298.15 K, machine-learned potential, ±0.5 kcal/mol)

## CP(C)C1=NOCC1

{"ion_formed": "C[PH+](C)C1=NOCC1", "atom": "P", "proton_affinity_kcal_per_mol": 221.5}
{"ion_formed": "CP(C)C1=[NH+]OCC1", "atom": "N", "proton_affinity_kcal_per_mol": 214.8}
{"ion_formed": "CP(C)C1=N[OH+]CC1", "atom": "O", "proton_affinity_kcal_per_mol": 197.2}

## C=C(C)CNC(=O)CN

{"ion_formed": "C=C(C)CNC(=[OH+])CN", "atom": "O", "proton_affinity_kcal_per_mol": 221.8}
{"ion_formed": "C=C(C)CNC(=O)C[NH3+]", "atom": "N", "proton_affinity_kcal_per_mol": 221.4}

## SC1CCCC(Cc2ccccc2)N1

{"ion_formed": "SC1CCCC(Cc2ccccc2)[NH2+]1", "atom": "N", "proton_affinity_kcal_per_mol": 230.0}

## CC(=O)c1cc(C(C)(C)C)no1

{"ion_formed": "CC(=O)c1cc(C(C)(C)C)[nH+]o1", "atom": "N", "proton_affinity_kcal_per_mol": 209.1}

## C=CC=C(F)C(=O)CF

{"ion_formed": "C=CC=C(F)C(=[OH+])CF", "atom": "O", "proton_affinity_kcal_per_mol": 198.7}

## O=C(O)COC(=O)C(O)CO

{"ion_formed": "O=C(O)COC(=O)C(O)C[OH2+]", "atom": "O", "proton_affinity_kcal_per_mol": 205.7}
{"ion_formed": "O=C(O)COC(=[OH+])C(O)CO", "atom": "O", "proton_affinity_kcal_per_mol": 200.7}
{"ion_formed": "O=C(O)COC(=O)C([OH2+])CO", "atom": "O", "proton_affinity_kcal_per_mol": 199.0}

## C=CC1CC(C=C)C(=O)O1

{"ion_formed": "C=CC1CC(C=C)C(=[OH+])O1", "atom": "O", "proton_affinity_kcal_per_mol": 204.7}
{"ion_formed": "C=CC1CC(C=C)C(=O)[OH+]1", "atom": "O", "proton_affinity_kcal_per_mol": 186.1}